Geometry, computed (isolated molecules, Å, at the energy minimum):

**C#CC/C=C\C=N/Br, C6H6BrN**

Rotational constants (GHz): 5.863, 0.409, 0.403

14
C#CC/C=C\C=N/Br C6H6BrN
H 1.9569 0.7364 -1.0459
C 1.6262 -1.1009 0.0486
Br 4.2199 -0.5964 -0.5762
C 1.1864 0.1150 -0.6132
C -1.3078 -0.2098 -0.1873
C -2.0713 0.6497 0.7186
H -0.3000 1.4421 -1.2115
H 0.8773 -1.7325 0.5202
H -3.2195 2.0184 2.1124
H -1.9460 -0.4804 -1.0317
H -1.0510 -1.1357 0.3223
N 2.8016 -1.5921 0.1952
C -0.0930 0.5052 -0.7090
C -2.6795 1.3810 1.4574

**C#CC/C=C\C=N\Br, C6H6BrN**

Rotational constants (GHz): 4.142, 0.402, 0.378

14
C#CC/C=C\C=N\Br C6H6BrN
C -0.9789 -0.1247 -1.0670
H 0.5581 -0.6427 1.1130
H -1.3995 1.5345 0.1172
C -0.8466 0.6062 0.0485
C 1.6904 2.2772 1.7757
C 0.0001 0.2816 1.2474
N -0.5457 -1.9713 -2.4401
H 0.3996 -1.7872 -0.5992
H -0.6524 0.1325 2.1109
Br 0.4091 -3.5846 -2.6494
H 2.3638 3.0723 1.9786
C 0.9320 1.3694 1.5491
C -0.2956 -1.3821 -1.3290
H -1.6345 0.2188 -1.8557

**C#CC/C=C/C=N\C(C)(C)C, C10H15N**

Rotational constants (GHz): 1.999, 0.546, 0.475

26
C#CC/C=C/C=N\C(C)(C)C C10H15N
C -3.2058 -1.3573 -0.8046
H 1.3899 1.9184 -1.4508
C -3.6163 -0.5213 0.3198
C 1.7432 -1.0606 0.3003
H -2.5524 -2.6485 -2.5488
H 2.0174 -1.2925 1.3292
H -2.7876 0.9026 1.7742
H -0.6488 1.6544 2.0659
H 2.4533 -1.5574 -0.3614
N 1.0351 1.1790 1.1001
C 3.2511 0.9047 0.2621
H 0.3486 0.4992 -1.5631
C -0.2228 1.0500 1.2634
H -4.3960 0.1687 -0.0118
C -2.4989 0.2643 0.9454
H 0.7572 -1.4768 0.1089
H 2.0345 0.3935 -2.0659
H -0.9344 -0.4059 -0.2602
H -4.0813 -1.1500 1.0831
C -1.2181 0.2293 0.5641
C -2.8514 -2.0415 -1.7308
H 3.3217 1.9847 0.1421
H 3.5954 0.6532 1.2643
H 3.9045 0.4240 -0.4668
C 1.8045 0.4508 0.0759
C 1.3572 0.8352 -1.3345